Enthalpies of homolysis (computed, isolated molecules, 298.15 K, machine-learned potential, ±2 kJ/mol):

**CC(=O)OC1CC(C(N)=O)CCC1=O**

{"bond": "N-H", "radicals_formed": "CC(=O)OC1CC(C([NH])=O)CCC1=O + hydrogen atom, [H]", "enthalpy_of_homolysis_kj_per_mol": 469}
{"bond": "C-H", "radicals_formed": "CC(=O)OC1[CH]C(C(N)=O)CCC1=O + hydrogen atom, [H]", "enthalpy_of_homolysis_kj_per_mol": 420}
{"bond": "C-H", "radicals_formed": "CC(=O)OC1CC(C(N)=O)[CH]CC1=O + hydrogen atom, [H]", "enthalpy_of_homolysis_kj_per_mol": 416}
{"bond": "C-H", "radicals_formed": "[CH2]C(=O)OC1CC(C(N)=O)CCC1=O + hydrogen atom, [H]", "enthalpy_of_homolysis_kj_per_mol": 413}
{"bond": "C-N", "radicals_formed": "CC(=O)OC1CC([C]=O)CCC1=O + amino radical, [NH2]", "enthalpy_of_homolysis_kj_per_mol": 413}
{"bond": "C-O", "radicals_formed": "acetyl radical, C[C]=O + NC(=O)C1CCC(=O)C([O])C1", "enthalpy_of_homolysis_kj_per_mol": 410}
{"bond": "C-C", "radicals_formed": "methyl radical, [CH3] + NC(=O)C1CCC(=O)C(O[C]=O)C1", "enthalpy_of_homolysis_kj_per_mol": 398}
{"bond": "C-H", "radicals_formed": "CC(=O)OC1C[C](C(N)=O)CCC1=O + hydrogen atom, [H]", "enthalpy_of_homolysis_kj_per_mol": 390}
{"bond": "C-H", "radicals_formed": "CC(=O)OC1CC(C(N)=O)C[CH]C1=O + hydrogen atom, [H]", "enthalpy_of_homolysis_kj_per_mol": 386}
{"bond": "C-H", "radicals_formed": "CC(=O)O[C]1CC(C(N)=O)CCC1=O + hydrogen atom, [H]", "enthalpy_of_homolysis_kj_per_mol": 368}
{"bond": "C-C", "radicals_formed": "CC(=O)OC1C[CH]CCC1=O + N[C]=O", "enthalpy_of_homolysis_kj_per_mol": 358}
{"bond": "C-O", "radicals_formed": "CC([O])=O + NC(=O)C1C[CH]C(=O)CC1", "enthalpy_of_homolysis_kj_per_mol": 345}

**CC(=O)OC1CC(C=O)CCC1=O**

{"bond": "C-H", "radicals_formed": "CC(=O)OC1[CH]C(C=O)CCC1=O + hydrogen atom, [H]", "enthalpy_of_homolysis_kj_per_mol": 417}
{"bond": "C-H", "radicals_formed": "CC(=O)OC1CC(C=O)[CH]CC1=O + hydrogen atom, [H]", "enthalpy_of_homolysis_kj_per_mol": 414}
{"bond": "C-H", "radicals_formed": "[CH2]C(=O)OC1CC(C=O)CCC1=O + hydrogen atom, [H]", "enthalpy_of_homolysis_kj_per_mol": 413}
{"bond": "C-O", "radicals_formed": "acetyl radical, C[C]=O + [O]C1CC(C=O)CCC1=O", "enthalpy_of_homolysis_kj_per_mol": 411}
{"bond": "C-C", "radicals_formed": "methyl radical, [CH3] + O=[C]OC1CC(C=O)CCC1=O", "enthalpy_of_homolysis_kj_per_mol": 400}
{"bond": "C-H", "radicals_formed": "CC(=O)OC1CC(C=O)C[CH]C1=O + hydrogen atom, [H]", "enthalpy_of_homolysis_kj_per_mol": 391}
{"bond": "C-H", "radicals_formed": "CC(=O)O[C]1CC(C=O)CCC1=O + hydrogen atom, [H]", "enthalpy_of_homolysis_kj_per_mol": 375}
{"bond": "C-H", "radicals_formed": "CC(=O)OC1CC([C]=O)CCC1=O + hydrogen atom, [H]", "enthalpy_of_homolysis_kj_per_mol": 374}
{"bond": "C-H", "radicals_formed": "CC(=O)OC1C[C](C=O)CCC1=O + hydrogen atom, [H]", "enthalpy_of_homolysis_kj_per_mol": 367}
{"bond": "C-C", "radicals_formed": "CC(=O)OC1C[CH]CCC1=O + formyl radical, [CH]=O", "enthalpy_of_homolysis_kj_per_mol": 342}
{"bond": "C-O", "radicals_formed": "CC([O])=O + O=CC1C[CH]C(=O)CC1", "enthalpy_of_homolysis_kj_per_mol": 338}

**CC(=O)OC1CC(CN)CCC1=O**

{"bond": "C-H", "radicals_formed": "CC(=O)OC1[CH]C(CN)CCC1=O + hydrogen atom, [H]", "enthalpy_of_homolysis_kj_per_mol": 419}
{"bond": "N-H", "radicals_formed": "CC(=O)OC1CC(C[NH])CCC1=O + hydrogen atom, [H]", "enthalpy_of_homolysis_kj_per_mol": 417}
{"bond": "C-H", "radicals_formed": "CC(=O)OC1CC(CN)[CH]CC1=O + hydrogen atom, [H]", "enthalpy_of_homolysis_kj_per_mol": 414}
{"bond": "C-O", "radicals_formed": "acetyl radical, C[C]=O + NCC1CCC(=O)C([O])C1", "enthalpy_of_homolysis_kj_per_mol": 414}
{"bond": "C-H", "radicals_formed": "[CH2]C(=O)OC1CC(CN)CCC1=O + hydrogen atom, [H]", "enthalpy_of_homolysis_kj_per_mol": 413}
{"bond": "C-H", "radicals_formed": "CC(=O)OC1C[C](CN)CCC1=O + hydrogen atom, [H]", "enthalpy_of_homolysis_kj_per_mol": 409}
{"bond": "C-C", "radicals_formed": "methyl radical, [CH3] + NCC1CCC(=O)C(O[C]=O)C1", "enthalpy_of_homolysis_kj_per_mol": 399}
{"bond": "C-H", "radicals_formed": "CC(=O)OC1CC(CN)C[CH]C1=O + hydrogen atom, [H]", "enthalpy_of_homolysis_kj_per_mol": 392}
{"bond": "C-H", "radicals_formed": "CC(=O)OC1CC([CH]N)CCC1=O + hydrogen atom, [H]", "enthalpy_of_homolysis_kj_per_mol": 386}
{"bond": "C-H", "radicals_formed": "CC(=O)O[C]1CC(CN)CCC1=O + hydrogen atom, [H]", "enthalpy_of_homolysis_kj_per_mol": 377}
{"bond": "C-N", "radicals_formed": "[CH2]C1CCC(=O)C(OC(C)=O)C1 + amino radical, [NH2]", "enthalpy_of_homolysis_kj_per_mol": 360}
{"bond": "C-C", "radicals_formed": "CC(=O)OC1C[CH]CCC1=O + [CH2]N", "enthalpy_of_homolysis_kj_per_mol": 343}
{"bond": "C-O", "radicals_formed": "CC([O])=O + NCC1C[CH]C(=O)CC1", "enthalpy_of_homolysis_kj_per_mol": 338}

**CC(=O)OC1CC(CO)CCC1=O**

{"bond": "O-H", "radicals_formed": "CC(=O)OC1CC(C[O])CCC1=O + hydrogen atom, [H]", "enthalpy_of_homolysis_kj_per_mol": 439}
{"bond": "C-H", "radicals_formed": "CC(=O)OC1[CH]C(CO)CCC1=O + hydrogen atom, [H]", "enthalpy_of_homolysis_kj_per_mol": 419}
{"bond": "C-H", "radicals_formed": "CC(=O)OC1CC(CO)[CH]CC1=O + hydrogen atom, [H]", "enthalpy_of_homolysis_kj_per_mol": 415}
{"bond": "C-H", "radicals_formed": "[CH2]C(=O)OC1CC(CO)CCC1=O + hydrogen atom, [H]", "enthalpy_of_homolysis_kj_per_mol": 413}
{"bond": "C-H", "radicals_formed": "CC(=O)OC1C[C](CO)CCC1=O + hydrogen atom, [H]", "enthalpy_of_homolysis_kj_per_mol": 413}
{"bond": "C-O", "radicals_formed": "acetyl radical, C[C]=O + [O]C1CC(CO)CCC1=O", "enthalpy_of_homolysis_kj_per_mol": 411}
{"bond": "C-C", "radicals_formed": "methyl radical, [CH3] + O=[C]OC1CC(CO)CCC1=O", "enthalpy_of_homolysis_kj_per_mol": 400}
{"bond": "C-H", "radicals_formed": "CC(=O)OC1CC([CH]O)CCC1=O + hydrogen atom, [H]", "enthalpy_of_homolysis_kj_per_mol": 399}
{"bond": "C-H", "radicals_formed": "CC(=O)OC1CC(CO)C[CH]C1=O + hydrogen atom, [H]", "enthalpy_of_homolysis_kj_per_mol": 397}
{"bond": "C-O", "radicals_formed": "[CH2]C1CCC(=O)C(OC(C)=O)C1 + hydroxyl radical, [OH]", "enthalpy_of_homolysis_kj_per_mol": 395}
{"bond": "C-H", "radicals_formed": "CC(=O)O[C]1CC(CO)CCC1=O + hydrogen atom, [H]", "enthalpy_of_homolysis_kj_per_mol": 377}
{"bond": "C-C", "radicals_formed": "CC(=O)OC1C[CH]CCC1=O + [CH2]O", "enthalpy_of_homolysis_kj_per_mol": 360}
{"bond": "C-O", "radicals_formed": "CC([O])=O + O=C1[CH]CC(CO)CC1", "enthalpy_of_homolysis_kj_per_mol": 339}

**CC(=O)OC1CC(S)CCC1=O**

{"bond": "C-H", "radicals_formed": "[CH2]C(=O)OC1CC(S)CCC1=O + hydrogen atom, [H]", "enthalpy_of_homolysis_kj_per_mol": 415}
{"bond": "C-H", "radicals_formed": "CC(=O)OC1[CH]C(S)CCC1=O + hydrogen atom, [H]", "enthalpy_of_homolysis_kj_per_mol": 415}
{"bond": "C-O", "radicals_formed": "acetyl radical, C[C]=O + [O]C1CC(S)CCC1=O", "enthalpy_of_homolysis_kj_per_mol": 412}
{"bond": "C-H", "radicals_formed": "CC(=O)OC1CC(S)[CH]CC1=O + hydrogen atom, [H]", "enthalpy_of_homolysis_kj_per_mol": 411}
{"bond": "C-C", "radicals_formed": "methyl radical, [CH3] + O=[C]OC1CC(S)CCC1=O", "enthalpy_of_homolysis_kj_per_mol": 401}
{"bond": "C-H", "radicals_formed": "CC(=O)OC1C[C](S)CCC1=O + hydrogen atom, [H]", "enthalpy_of_homolysis_kj_per_mol": 391}
{"bond": "C-H", "radicals_formed": "CC(=O)OC1CC(S)C[CH]C1=O + hydrogen atom, [H]", "enthalpy_of_homolysis_kj_per_mol": 391}
{"bond": "C-H", "radicals_formed": "CC(=O)O[C]1CC(S)CCC1=O + hydrogen atom, [H]", "enthalpy_of_homolysis_kj_per_mol": 377}
{"bond": "S-H", "radicals_formed": "CC(=O)OC1CC([S])CCC1=O + hydrogen atom, [H]", "enthalpy_of_homolysis_kj_per_mol": 367}
{"bond": "C-O", "radicals_formed": "CC([O])=O + O=C1[CH]CC(S)CC1", "enthalpy_of_homolysis_kj_per_mol": 337}
{"bond": "C-S", "radicals_formed": "CC(=O)OC1C[CH]CCC1=O + sulfanyl radical, [SH]", "enthalpy_of_homolysis_kj_per_mol": 310}

**CC(=O)OC1CCC(=O)C(C#N)C1**

{"bond": "C-C", "radicals_formed": "CC(=O)OC1C[CH]C(=O)CC1 + [C]#N", "enthalpy_of_homolysis_kj_per_mol": 459}
{"bond": "C-O", "radicals_formed": "acetyl radical, C[C]=O + N#CC1CC([O])CCC1=O", "enthalpy_of_homolysis_kj_per_mol": 428}
{"bond": "C-H", "radicals_formed": "CC(=O)O[C]1CCC(=O)C(C#N)C1 + hydrogen atom, [H]", "enthalpy_of_homolysis_kj_per_mol": 425}
{"bond": "C-H", "radicals_formed": "CC(=O)OC1[CH]C(C#N)C(=O)CC1 + hydrogen atom, [H]", "enthalpy_of_homolysis_kj_per_mol": 422}
{"bond": "C-H", "radicals_formed": "CC(=O)OC1[CH]CC(=O)C(C#N)C1 + hydrogen atom, [H]", "enthalpy_of_homolysis_kj_per_mol": 422}
{"bond": "C-H", "radicals_formed": "[CH2]C(=O)OC1CCC(=O)C(C#N)C1 + hydrogen atom, [H]", "enthalpy_of_homolysis_kj_per_mol": 416}
{"bond": "C-C", "radicals_formed": "methyl radical, [CH3] + N#CC1CC(O[C]=O)CCC1=O", "enthalpy_of_homolysis_kj_per_mol": 401}
{"bond": "C-H", "radicals_formed": "CC(=O)OC1C[CH]C(=O)C(C#N)C1 + hydrogen atom, [H]", "enthalpy_of_homolysis_kj_per_mol": 385}
{"bond": "C-O", "radicals_formed": "CC([O])=O + N#CC1C[CH]CCC1=O", "enthalpy_of_homolysis_kj_per_mol": 380}
{"bond": "C-H", "radicals_formed": "CC(=O)OC1CCC(=O)[C](C#N)C1 + hydrogen atom, [H]", "enthalpy_of_homolysis_kj_per_mol": 368}

**CC(=O)OC1CCC(=O)C(C(C)=O)C1**

{"bond": "C-O", "radicals_formed": "acetyl radical, C[C]=O + CC(=O)C1CC([O])CCC1=O", "enthalpy_of_homolysis_kj_per_mol": 424}
{"bond": "C-H", "radicals_formed": "CC(=O)O[C]1CCC(=O)C(C(C)=O)C1 + hydrogen atom, [H]", "enthalpy_of_homolysis_kj_per_mol": 418}
{"bond": "C-H", "radicals_formed": "CC(=O)OC1[CH]CC(=O)C(C(C)=O)C1 + hydrogen atom, [H]", "enthalpy_of_homolysis_kj_per_mol": 418}
{"bond": "C-H", "radicals_formed": "CC(=O)OC1[CH]C(C(C)=O)C(=O)CC1 + hydrogen atom, [H]", "enthalpy_of_homolysis_kj_per_mol": 418}
{"bond": "C-H", "radicals_formed": "[CH2]C(=O)OC1CCC(=O)C(C(C)=O)C1 + hydrogen atom, [H]", "enthalpy_of_homolysis_kj_per_mol": 415}
{"bond": "C-H", "radicals_formed": "[CH2]C(=O)C1CC(OC(C)=O)CCC1=O + hydrogen atom, [H]", "enthalpy_of_homolysis_kj_per_mol": 402}
{"bond": "C-C", "radicals_formed": "methyl radical, [CH3] + CC(=O)C1CC(O[C]=O)CCC1=O", "enthalpy_of_homolysis_kj_per_mol": 395}
{"bond": "C-H", "radicals_formed": "CC(=O)OC1C[CH]C(=O)C(C(C)=O)C1 + hydrogen atom, [H]", "enthalpy_of_homolysis_kj_per_mol": 386}
{"bond": "C-O", "radicals_formed": "CC([O])=O + CC(=O)C1C[CH]CCC1=O", "enthalpy_of_homolysis_kj_per_mol": 380}
{"bond": "C-H", "radicals_formed": "CC(=O)OC1CCC(=O)[C](C(C)=O)C1 + hydrogen atom, [H]", "enthalpy_of_homolysis_kj_per_mol": 371}
{"bond": "C-C", "radicals_formed": "CC(=O)OC1CCC(=O)C([C]=O)C1 + methyl radical, [CH3]", "enthalpy_of_homolysis_kj_per_mol": 356}
{"bond": "C-C", "radicals_formed": "CC(=O)OC1C[CH]C(=O)CC1 + acetyl radical, C[C]=O", "enthalpy_of_homolysis_kj_per_mol": 312}

**CC(=O)OC1CCC(=O)C(C(F)(F)F)C1**

{"bond": "C-F", "radicals_formed": "CC(=O)OC1CCC(=O)C([C](F)F)C1 + fluorine atom, [F]", "enthalpy_of_homolysis_kj_per_mol": 526}
{"bond": "C-O", "radicals_formed": "acetyl radical, C[C]=O + [O]C1CCC(=O)C(C(F)(F)F)C1", "enthalpy_of_homolysis_kj_per_mol": 420}
{"bond": "C-H", "radicals_formed": "CC(=O)OC1[CH]C(C(F)(F)F)C(=O)CC1 + hydrogen atom, [H]", "enthalpy_of_homolysis_kj_per_mol": 420}
{"bond": "C-H", "radicals_formed": "CC(=O)OC1[CH]CC(=O)C(C(F)(F)F)C1 + hydrogen atom, [H]", "enthalpy_of_homolysis_kj_per_mol": 417}
{"bond": "C-H", "radicals_formed": "CC(=O)O[C]1CCC(=O)C(C(F)(F)F)C1 + hydrogen atom, [H]", "enthalpy_of_homolysis_kj_per_mol": 417}
{"bond": "C-H", "radicals_formed": "[CH2]C(=O)OC1CCC(=O)C(C(F)(F)F)C1 + hydrogen atom, [H]", "enthalpy_of_homolysis_kj_per_mol": 412}
{"bond": "C-C", "radicals_formed": "methyl radical, [CH3] + O=[C]OC1CCC(=O)C(C(F)(F)F)C1", "enthalpy_of_homolysis_kj_per_mol": 393}
{"bond": "C-H", "radicals_formed": "CC(=O)OC1CCC(=O)[C](C(F)(F)F)C1 + hydrogen atom, [H]", "enthalpy_of_homolysis_kj_per_mol": 393}
{"bond": "C-H", "radicals_formed": "CC(=O)OC1C[CH]C(=O)C(C(F)(F)F)C1 + hydrogen atom, [H]", "enthalpy_of_homolysis_kj_per_mol": 385}
{"bond": "C-O", "radicals_formed": "CC([O])=O + O=C1CC[CH]CC1C(F)(F)F", "enthalpy_of_homolysis_kj_per_mol": 376}
{"bond": "C-C", "radicals_formed": "CC(=O)OC1C[CH]C(=O)CC1 + F[C](F)F", "enthalpy_of_homolysis_kj_per_mol": 368}